Conformers (calculated, isolated molecules, atoms numbered as in the SMILES, hydrogens last, ±0.1 kcal/mol)

C#CC(=O)[C@@H](C)[C@]1(N(C)c2nnsc2C(C)=O)NCC[C@H]1[N+](=O)[O-]

conformer: shape | ΔE (kcal/mol)
1: C2-C3-C5-C6 145°; C3-C5-C7-N8 66°; C5-C7-N8-C9 -130°; C7-N8-C10-N11 10°; S13-C14-C15-C16 32°; hydrogen bond N18-H···O4 2.18 Å | 0.00
2: C2-C3-C5-C6 118°; C3-C5-C7-N8 76°; C5-C7-N8-C9 34°; C7-N8-C10-N11 61°; S13-C14-C15-C16 152°; hydrogen bond N18-H···O4 2.07 Å | 2.89
3: C2-C3-C5-C6 10°; C3-C5-C7-N8 -167°; C5-C7-N8-C9 92°; C7-N8-C10-N11 40°; S13-C14-C15-C16 12°; hydrogen bond N18-H···O4 2.22 Å | 3.28
4: C2-C3-C5-C6 74°; C3-C5-C7-N8 61°; C5-C7-N8-C9 32°; C7-N8-C10-N11 47°; S13-C14-C15-C16 3°; hydrogen bond N18-H···O4 2.28 Å; hydrogen bond N18-H···N11 2.22 Å | 3.31
5: C2-C3-C5-C6 130°; C3-C5-C7-N8 175°; C5-C7-N8-C9 -43°; C7-N8-C10-N11 49°; S13-C14-C15-C16 -33° | 3.51

C#CC(=O)[C@@]1([C@@H](O)[C@@H]2CCCS2)CSCO[C@H]1C

1: C2-C3-C5-C6 71°; C3-C5-C6-O7 -53°; C5-C6-O7-H21 -179°; C5-C6-C8-C9 -64°; C3 on C5 equatorial; C6 on C5 axial; C18 on C17 axial | 0.00
2: C2-C3-C5-C6 -126°; C3-C5-C6-O7 -69°; C5-C6-O7-H21 52°; C5-C6-C8-C9 -172°; C3 on C5 equatorial; C6 on C5 axial; C18 on C17 axial; hydrogen bond O7-H···O4 2.00 Å | 2.32
3: C2-C3-C5-C6 -110°; C3-C5-C6-O7 -51°; C5-C6-O7-H21 -175°; C5-C6-C8-C9 -67°; C3 on C5 equatorial; C6 on C5 axial; C18 on C17 axial | 2.92
4: C2-C3-C5-C6 167°; C3-C5-C6-O7 66°; C5-C6-O7-H21 -67°; C5-C6-C8-C9 -160°; C3 on C5 axial; C6 on C5 equatorial; C18 on C17 equatorial; hydrogen bond O7-H···O4 1.95 Å | 3.16
5: C2-C3-C5-C6 -75°; C3-C5-C6-O7 -151°; C5-C6-O7-H21 -175°; C5-C6-C8-C9 -65°; C3 on C5 axial; C6 on C5 equatorial; C18 on C17 equatorial | 4.39

C#CC(=O)[C@@]1(Cl)NCC[C@H]1[C@](N)(F)CCO

1: C2-C3-C5-Cl6 57°; C9-C10-C11-N12 -69°; C10-C11-N12-H24 -173°; C10-C11-C14-C15 -164°; C11-C14-C15-O16 -45°; hydrogen bond N12-H···O16 2.27 Å | 0.00
2: C2-C3-C5-Cl6 35°; C9-C10-C11-N12 64°; C10-C11-N12-H24 177°; C10-C11-C14-C15 175°; C11-C14-C15-O16 -69°; hydrogen bond N7-H···O4 2.09 Å | 3.73
3: C2-C3-C5-Cl6 -154°; C9-C10-C11-N12 179°; C10-C11-N12-H24 -54°; C10-C11-C14-C15 -59°; C11-C14-C15-O16 -176° | 5.70
4: C2-C3-C5-Cl6 25°; C9-C10-C11-N12 72°; C10-C11-N12-H24 -177°; C10-C11-C14-C15 -87°; C11-C14-C15-O16 -67° | 6.10

C#CC(=O)c1c(F)cccc1S(N)(=O)=O

1: C2-C3-C5-C6 -58°; C10-C11-S12-N13 -109°; C11-S12-N13-H20 -59°; hydrogen bond N13-H···O4 2.08 Å | 0.00
2: C2-C3-C5-C6 55°; C10-C11-S12-N13 106°; C11-S12-N13-H20 -146°; hydrogen bond N13-H···O4 2.16 Å | 1.16
3: C2-C3-C5-C6 42°; C10-C11-S12-N13 -141°; C11-S12-N13-H20 -73°; hydrogen bond N13-H···O4 2.10 Å | 5.47

C#CC(=O)c1cc(CNc2ccccc2)nnn1

1: C2-C3-C5-C6 -180°; C6-C7-C8-N9 11°; C7-C8-N9-C10 82°; C8-N9-C10-C11 -16° | 0.00
2: C2-C3-C5-C6 -174°; C6-C7-C8-N9 10°; C7-C8-N9-C10 82°; C8-N9-C10-C11 -16° | 0.02
3: C2-C3-C5-C6 -177°; C6-C7-C8-N9 11°; C7-C8-N9-C10 62°; C8-N9-C10-C11 19° | 0.43
4: C2-C3-C5-C6 -177°; C6-C7-C8-N9 113°; C7-C8-N9-C10 -61°; C8-N9-C10-C11 -35° | 1.07

C#CC(=O)c1ccc(CNc2nccc(C(=O)O)n2)cc1

1: C2-C3-C5-C6 -2°; C7-C8-C9-N10 38°; C8-C9-N10-C11 69°; C9-N10-C11-N12 176°; C14-C15-C16-O17 -5°; hydrogen bond O18-H···N19 1.98 Å | 0.00
2: C2-C3-C5-C6 0°; C7-C8-C9-N10 60°; C8-C9-N10-C11 68°; C9-N10-C11-N12 12°; C14-C15-C16-O17 -1°; hydrogen bond O18-H···N19 1.99 Å | 0.86
3: C2-C3-C5-C6 179°; C7-C8-C9-N10 -93°; C8-C9-N10-C11 178°; C9-N10-C11-N12 178°; C14-C15-C16-O17 0°; hydrogen bond O18-H···N19 1.97 Å | 1.10
4: C2-C3-C5-C6 180°; C7-C8-C9-N10 100°; C8-C9-N10-C11 179°; C9-N10-C11-N12 -7°; C14-C15-C16-O17 0°; hydrogen bond O18-H···N19 1.99 Å | 1.14
5: C2-C3-C5-C6 -180°; C7-C8-C9-N10 89°; C8-C9-N10-C11 180°; C9-N10-C11-N12 6°; C14-C15-C16-O17 0°; hydrogen bond O18-H···N19 1.99 Å | 1.18